# Electron affinities of radicals (computed, isolated molecules, 298.15 K, machine-learned potential, ±0.6 kcal/mol)

radical: anion | electron affinity (kcal/mol)
O=C(O)[C]1CC(c2ccccc2)OC1=O: O=C(O)[C-]1CC(c2ccccc2)OC1=O | 72.9
[O]C(=O)C1CC(c2ccccc2)OC1=O: O=C([O-])C1CC(c2ccccc2)OC1=O | 94.2